# Reaction energies, computed (isolated molecules, 298.15 K, ±0.7 kcal/mol)

reaction,type,reaction enthalpy (kcal/mol),Gibbs energy of reaction (kcal/mol),log10 K
COC1CCC(=O)C(C)C1 + [H][H] (hydrogen) ⇌ COC1CCC(O)C(C)C1,hydrogenation of the C=O bond,-14.4,-5.6,4.1
COC1CCC(=O)C(C)C1 + CN (methylamine) ⇌ CN=C1CCC(OC)CC1C + O (water),imine formation with methylamine,0.3,1.6,-1.2
COC1CCC(=O)C(C)C1 + ClCl (chlorine) ⇌ COC1(Cl)CCC(=O)C(C)C1 + Cl (hydrogen chloride),chlorination of a saturated carbon,-34.9,-33.7,24.7
COC1CCC(=O)C(C)C1 + CO (methanol) ⇌ COC1CCC(O)(OC)C(C)C1,addition of methanol to the carbonyl group,-9.6,4.1,-3.0
CC(=O)CC(C)C(=O)NCN(C)C + C (methane) ⇌ CC(C)=O (acetone) + CC(C)C(=O)NCN(C)C,exchange of groups with methane,4.9,2.1,-1.6
CC(=O)CC(C)C(=O)NCN(C)C + ClCl (chlorine) ⇌ CC(=O)CC(C)C(=O)NC(Cl)N(C)C + Cl (hydrogen chloride),chlorination of a saturated carbon,-33.8,-32.9,24.1
CC(=O)CC(C)C(=O)NCN(C)C + O (water) ⇌ CC(=O)CC(C)C(=O)O + CN(C)CN,hydrolysis of the C(=O)-N bond,7.2,5.3,-3.9
CC(=O)CC(C)C(=O)NCN(C)C + CN (methylamine) ⇌ CN=C(C)CC(C)C(=O)NCN(C)C + O (water),imine formation with methylamine,-1.5,0.6,-0.4
C=CC(C)CC(C=C)Cc1ccccc1 + BrBr (bromine) ⇌ C=CC(C)CC(Cc1ccccc1)C(Br)CBr,addition of bromine to the C=C bond,-28.8,-16.5,12.1
C=CC(C)CC(C=C)Cc1ccccc1 + O[N+](=O)[O-] (nitric acid) ⇌ C=CC(C)CC(C=C)Cc1ccccc1[N+](=O)[O-] + O (water),nitration of the aromatic ring with nitric acid,-27.8,-26.1,19.1
C=CC(C)CC(C=C)Cc1ccccc1 + O (water) ⇌ C=CC(Cc1ccccc1)CC(C)CCO,addition of water to the C=C bond,-6.8,4.5,-3.3
C=CC(C)CC(C=C)Cc1ccccc1 + O (water) ⇌ C=CC(C)CC(CCO)Cc1ccccc1,addition of water to the C=C bond,-6.1,5.8,-4.2
O=C(O)CNc1cccc(C(=O)O)c1 + ClCl (chlorine) ⇌ O=C(O)CNc1cc(Cl)cc(C(=O)O)c1 + Cl (hydrogen chloride),chlorination of the aromatic ring,-29.5,-29.0,21.3
O=C(O)CNc1cccc(C(=O)O)c1 + ClCl (chlorine) ⇌ O=C(O)CNc1cc(C(=O)O)ccc1Cl + Cl (hydrogen chloride),chlorination of the aromatic ring,-30.6,-30.0,22.0
O=C(O)CNc1cccc(C(=O)O)c1 + C (methane) ⇌ CCNc1cccc(C(=O)O)c1 + O=CO (formic acid),exchange of groups with methane,8.3,6.1,-4.5
O=C(O)CNc1cccc(C(=O)O)c1 + CN (methylamine) ⇌ CNC(=O)c1cccc(NCC(=O)O)c1 + O (water),condensation of the acid with methylamine,-6.4,-5.7,4.2
CN(CC=NO)C1CS1 + ClCl (chlorine) ⇌ CN(C(Cl)C=NO)C1CS1 + Cl (hydrogen chloride),chlorination of a saturated carbon,-30.3,-29.8,21.8
CN(CC=NO)C1CS1 + OO (hydrogen peroxide) ⇌ CN(CC=NO)C1CS1=O + O (water),oxidation of the sulfur atom with hydrogen peroxide,-47.0,-45.8,33.6
CN(CC=NO)C1CS1 + C (methane) ⇌ C=NO + CCN(C)C1CS1,exchange of groups with methane,6.3,4.7,-3.4
CN(CC=NO)C1CS1 + [H][H] (hydrogen) ⇌ CN(CCNO)C1CS1,hydrogenation of the C=N bond,-14.6,-5.9,4.4
O=[N+]([O-])c1ccc2cccc(CO)c2c1 + ClCl (chlorine) ⇌ O=[N+]([O-])c1ccc2cc(Cl)cc(CO)c2c1 + Cl (hydrogen chloride),chlorination of the aromatic ring,-28.9,-28.4,20.8
O=[N+]([O-])c1ccc2cccc(CO)c2c1 + C (methane) ⇌ CO (methanol) + Cc1cccc2ccc([N+](=O)[O-])cc12,exchange of groups with methane,3.9,1.9,-1.4
O=[N+]([O-])c1ccc2cccc(CO)c2c1 + O[N+](=O)[O-] (nitric acid) ⇌ O=[N+]([O-])c1ccc2cccc(CO)c2c1[N+](=O)[O-] + O (water),nitration of the aromatic ring with nitric acid,-14.3,-11.9,8.7
O=[N+]([O-])c1ccc2cccc(CO)c2c1 ⇌ O=Cc1cccc2ccc([N+](=O)[O-])cc12 + [H][H] (hydrogen),loss of hydrogen from the alcohol,15.8,7.3,-5.3
CSCC(N)S(C)(=O)=O + ClCl (chlorine) ⇌ CSCC(N)S(=O)(=O)CCl + Cl (hydrogen chloride),chlorination of a saturated carbon,-21.8,-21.3,15.6
CSCC(N)S(C)(=O)=O + ClCl (chlorine) ⇌ CSC(Cl)C(N)S(C)(=O)=O + Cl (hydrogen chloride),chlorination of a saturated carbon,-26.4,-25.6,18.8
CSCC(N)S(C)(=O)=O + C (methane) ⇌ CC(N)S(C)(=O)=O + CSC (dimethyl sulfide),exchange of groups with methane,3.1,1.1,-0.8
CSCC(N)S(C)(=O)=O + OO (hydrogen peroxide) ⇌ CS(=O)CC(N)S(C)(=O)=O + O (water),oxidation of the sulfur atom with hydrogen peroxide,-52.5,-50.8,37.3
CC#CCC(O)=CCO + ClCl (chlorine) ⇌ CC#CC(Cl)C(O)=CCO + Cl (hydrogen chloride),chlorination of a saturated carbon,-23.2,-23.3,17.1
CC#CCC(O)=CCO + Br (hydrogen bromide) ⇌ CC#CCC(O)(Br)CCO,addition of hydrogen bromide to the C=C bond,-17.0,-5.7,4.2
CC#CCC(O)=CCO + C (methane) ⇌ C=C(O)CC#CC + CCO (ethanol),exchange of groups with methane,6.2,3.7,-2.7
CC#CCC(O)=CCO + Cl (hydrogen chloride) ⇌ CC#CCC(O)C(Cl)CO,addition of hydrogen chloride to the C=C bond,-11.5,-0.5,0.3
CC(C)c1cccc(C(=O)CC(F)(F)F)c1 + ClCl (chlorine) ⇌ CC(C)c1ccc(Cl)c(C(=O)CC(F)(F)F)c1 + Cl (hydrogen chloride),chlorination of the aromatic ring,-25.6,-25.0,18.3
CC(C)c1cccc(C(=O)CC(F)(F)F)c1 + C (methane) ⇌ CCC (propane) + Cc1cccc(C(=O)CC(F)(F)F)c1,exchange of groups with methane,3.9,1.3,-1.0
CC(C)c1cccc(C(=O)CC(F)(F)F)c1 + [H][H] (hydrogen) ⇌ CC(C)c1cccc(C(O)CC(F)(F)F)c1,hydrogenation of the C=O bond,-15.1,-6.3,4.6
CC(C)c1cccc(C(=O)CC(F)(F)F)c1 + C (methane) ⇌ CC(C)c1cccc(C=O)c1 + CCC(F)(F)F,exchange of groups with methane,3.2,0.4,-0.3
O=C1C=CC(=O)C(CCl)=C1 + Br (hydrogen bromide) ⇌ O=C1C=C(CCl)C(=O)C(Br)C1,addition of hydrogen bromide to the C=C bond,-10.1,0.8,-0.6
O=C1C=CC(=O)C(CCl)=C1 + O (water) ⇌ O=C1C=CC(=O)C(CO)=C1 + Cl (hydrogen chloride),exchange of chlorine for hydroxyl,4.3,5.2,-3.8
O=C1C=CC(=O)C(CCl)=C1 + [H][H] (hydrogen) ⇌ O=C1C=CC(O)C(CCl)=C1,hydrogenation of the C=O bond,-12.7,-4.0,3.0
O=C1C=CC(=O)C(CCl)=C1 + [H][H] (hydrogen) ⇌ O=C1C=CC(O)C=C1CCl,hydrogenation of the C=O bond,-12.9,-4.2,3.1
CS(=O)(=O)N1CCOC(CO)C1 + ClCl (chlorine) ⇌ CS(=O)(=O)N1CC(Cl)OC(CO)C1 + Cl (hydrogen chloride),chlorination of a saturated carbon,-30.7,-30.1,22.1
CS(=O)(=O)N1CCOC(CO)C1 ⇌ CS(=O)(=O)N1CCOC(C=O)C1 + [H][H] (hydrogen),loss of hydrogen from the alcohol,21.3,12.1,-8.9
CS(=O)(=O)N1CCOC(CO)C1 ⇌ C=C1CN(S(C)(=O)=O)CCO1 + O (water),loss of water,9.9,-1.6,1.1
CS(=O)(=O)N1CCOC(CO)C1 + C (methane) ⇌ CC1CN(S(C)(=O)=O)CCO1 + CO (methanol),exchange of groups with methane,5.7,3.5,-2.6